Calculated conformers (gas phase, atoms numbered as in the SMILES, hydrogens last, from a machine-learned potential, ±0.004 eV):

**C=C(C)[C@H](O)/C=C\Cl**

| conformer | shape | energy above the lowest (eV) |
| --- | --- | --- |
| 1 | C1-C2-C4-O5 14°; C2-C4-O5-H15 54°; C2-C4-C6-C7 -102° | 0.000 |
| 2 | C1-C2-C4-O5 -132°; C2-C4-O5-H15 180°; C2-C4-C6-C7 -114° | 0.039 |
| 3 | C1-C2-C4-O5 135°; C2-C4-O5-H15 174°; C2-C4-C6-C7 -116° | 0.043 |
| 4 | C1-C2-C4-O5 2°; C2-C4-O5-H15 -60°; C2-C4-C6-C7 -107° | 0.053 |

**CNc1nnnn1Cn1ncnn1**

| conformer | shape | energy above the lowest (eV) |
| --- | --- | --- |
| 1 | C1-N2-C3-N4 7°; N6-N7-C8-N9 -108°; N7-C8-N9-N10 100°; hydrogen bond N2-H···N13 2.25 Å | 0.000 |
| 2 | C1-N2-C3-N4 6°; N6-N7-C8-N9 -107°; N7-C8-N9-N10 -69°; hydrogen bond N2-H···N10 2.26 Å | 0.006 |

**COC(=O)C[C@H](N)CC(C)=O**

| conformer | shape | energy above the lowest (eV) |
| --- | --- | --- |
| 1 | C1-O2-C3-O4 -1°; O2-C3-C5-C6 -178°; C3-C5-C6-N7 62°; C5-C6-N7-H18 -72°; C5-C6-C8-C9 -170° | 0.000 |
| 2 | C1-O2-C3-O4 1°; O2-C3-C5-C6 -175°; C3-C5-C6-N7 -174°; C5-C6-N7-H18 57°; C5-C6-C8-C9 -176°; hydrogen bond N7-H···O11 2.26 Å | 0.007 |
| 3 | C1-O2-C3-O4 0°; O2-C3-C5-C6 -179°; C3-C5-C6-N7 -65°; C5-C6-N7-H18 67°; C5-C6-C8-C9 -68°; hydrogen bond N7-H···O4 2.27 Å | 0.017 |
| 4 | C1-O2-C3-O4 1°; O2-C3-C5-C6 82°; C3-C5-C6-N7 -176°; C5-C6-N7-H18 172°; C5-C6-C8-C9 -175° | 0.029 |
| 5 | C1-O2-C3-O4 -1°; O2-C3-C5-C6 180°; C3-C5-C6-N7 62°; C5-C6-N7-H18 -71°; C5-C6-C8-C9 -66° | 0.030 |

**C=C(C)c1cccc(C(F)(F)F)c1**

| conformer | shape | energy above the lowest (eV) |
| --- | --- | --- |
| 1 | C1-C2-C4-C5 29°; C7-C8-C9-F10 -89° | 0.000 |
| 2 | C1-C2-C4-C5 -152°; C7-C8-C9-F10 -89° | 0.002 |

**CN(C)[C@@H]1C=C[C@H](c2ccc(Cl)cc2)C=C1**

| conformer | shape | energy above the lowest (eV) |
| --- | --- | --- |
| 1 | C1-N2-C4-C5 -165°; C6-C7-C8-C9 -64° | 0.000 |
| 2 | C1-N2-C4-C5 -58°; C6-C7-C8-C9 -62° | 0.073 |

**CN(C)[C@@H]1C=C[C@@H](c2ccc(Cl)cc2)C=C1**

| conformer | shape | energy above the lowest (eV) |
| --- | --- | --- |
| 1 | C1-N2-C4-C5 56°; C6-C7-C8-C9 -118° | 0.000 |
| 2 | C1-N2-C4-C5 -58°; C6-C7-C8-C9 -118° | 0.134 |